## Calculated enthalpies of homolysis (gas phase, 298.15 K, ±2 kJ/mol)

### C#CCC(=O)OCCO

| bond | radicals formed | enthalpy of homolysis (kJ/mol) |
| --- | --- | --- |
| C-C | C#C[CH2] + O=[C]OCCO | 335.0 |
| C-H | C#C[CH]C(=O)OCCO + [H] | 357.8 |
| C-C | C#CCC(=O)O[CH2] + [CH2]O | 366.8 |
| C-O | C#CCC([O])=O + [CH2]CO | 379.9 |
| C-H | C#CCC(=O)OC[CH]O + [H] | 382.9 |
| C-O | C#CCC(=O)OC[CH2] + [OH] | 400.6 |
| C-H | C#CCC(=O)O[CH]CO + [H] | 416.4 |
| C-O | C#CC[C]=O + [O]CCO | 417.8 |
| O-H | C#CCC(=O)OCC[O] + [H] | 447.3 |
| C-C | [C]#C + [CH2]C(=O)OCCO | 496.9 |
| C-H | [C]#CCC(=O)OCCO + [H] | 559.7 |

### C#CCC(=O)OCN

| bond | radicals formed | enthalpy of homolysis (kJ/mol) |
| --- | --- | --- |
| C-C | C#C[CH2] + NCO[C]=O | 327.5 |
| C-H | C#C[CH]C(=O)OCN + [H] | 357.4 |
| C-O | C#CCC([O])=O + [CH2]N | 365.7 |
| C-N | C#CCC(=O)O[CH2] + [NH2] | 379.6 |
| C-H | C#CCC(=O)O[CH]N + [H] | 405.4 |
| C-O | C#CC[C]=O + NC[O] | 414.2 |
| N-H | C#CCC(=O)OC[NH] + [H] | 432.8 |
| C-C | [C]#C + [CH2]C(=O)OCN | 496.2 |
| C-H | [C]#CCC(=O)OCN + [H] | 559.3 |

### C#CCC(=O)OCO

| bond | radicals formed | enthalpy of homolysis (kJ/mol) |
| --- | --- | --- |
| C-C | C#C[CH2] + O=[C]OCO | 337.6 |
| C-H | C#C[CH]C(=O)OCO + [H] | 358.2 |
| C-O | C#CCC([O])=O + [CH2]O | 390.2 |
| C-H | C#CCC(=O)O[CH]O + [H] | 411.6 |
| C-O | C#CC[C]=O + [O]CO | 413.7 |
| C-O | C#CCC(=O)O[CH2] + [OH] | 421.9 |
| O-H | C#CCC(=O)OC[O] + [H] | 449.9 |
| C-C | [C]#C + [CH2]C(=O)OCO | 495.7 |
| C-H | [C]#CCC(=O)OCO + [H] | 560.0 |

### C#CCC(=O)OCOC

| bond | radicals formed | enthalpy of homolysis (kJ/mol) |
| --- | --- | --- |
| C-C | C#C[CH2] + COCO[C]=O | 327.1 |
| C-O | C#CCC(=O)OC[O] + [CH3] | 345.3 |
| C-H | C#C[CH]C(=O)OCOC + [H] | 357.1 |
| C-O | C#CCC(=O)O[CH2] + C[O] | 371.4 |
| C-O | C#CCC([O])=O + [CH2]OC | 374.6 |
| C-O | C#CC[C]=O + COC[O] | 402.2 |
| C-H | C#CCC(=O)OCO[CH2] + [H] | 406.8 |
| C-H | C#CCC(=O)O[CH]OC + [H] | 409.9 |
| C-C | [C]#C + [CH2]C(=O)OCOC | 496.6 |
| C-H | [C]#CCC(=O)OCOC + [H] | 557.9 |

### C#CCC(=O)OCOC(C)=O

| bond | radicals formed | enthalpy of homolysis (kJ/mol) |
| --- | --- | --- |
| C-C | C#C[CH2] + CC(=O)OCO[C]=O | 334.6 |
| C-H | C#C[CH]C(=O)OCOC(C)=O + [H] | 358.6 |
| C-O | C#CCC(=O)O[CH2] + CC([O])=O | 375.7 |
| C-O | C#CCC([O])=O + [CH2]OC(C)=O | 377.4 |
| C-C | C#CCC(=O)OCO[C]=O + [CH3] | 397.8 |
| C-O | C#CC[C]=O + CC(=O)OC[O] | 402.6 |
| C-O | C#CCC(=O)OC[O] + C[C]=O | 403.9 |
| C-H | C#CCC(=O)OCOC([CH2])=O + [H] | 412.2 |
| C-H | C#CCC(=O)O[CH]OC(C)=O + [H] | 424.4 |
| C-C | [C]#C + [CH2]C(=O)OCOC(C)=O | 495.8 |
| C-H | [C]#CCC(=O)OCOC(C)=O + [H] | 559.9 |

### C#CCC(=O)OCSC

| bond | radicals formed | enthalpy of homolysis (kJ/mol) |
| --- | --- | --- |
| C-S | C#CCC(=O)O[CH2] + C[S] | 302.5 |
| C-S | C#CCC(=O)OC[S] + [CH3] | 308.5 |
| C-C | C#C[CH2] + CSCO[C]=O | 333.1 |
| C-O | C#CCC([O])=O + [CH2]SC | 339.9 |
| C-H | C#C[CH]C(=O)OCSC + [H] | 358.8 |
| C-H | C#CCC(=O)O[CH]SC + [H] | 396.0 |
| C-H | C#CCC(=O)OCS[CH2] + [H] | 396.6 |
| C-O | C#CC[C]=O + CSC[O] | 405.8 |
| C-C | [C]#C + [CH2]C(=O)OCSC | 496.6 |
| C-H | [C]#CCC(=O)OCSC + [H] | 559.7 |

### C#CCC(=O)OCc1ccccc1

| bond | radicals formed | enthalpy of homolysis (kJ/mol) |
| --- | --- | --- |
| C-O | C#CCC([O])=O + [CH2]c1ccccc1 | 321.8 |
| C-C | C#C[CH2] + O=[C]OCc1ccccc1 | 333.0 |
| C-H | C#C[CH]C(=O)OCc1ccccc1 + [H] | 359.1 |
| C-H | C#CCC(=O)O[CH]c1ccccc1 + [H] | 362.7 |
| C-O | C#CC[C]=O + [O]Cc1ccccc1 | 418.2 |
| C-C | C#CCC(=O)O[CH2] + [c]1ccccc1 | 427.5 |
| C-H | C#CCC(=O)OCc1c[c]ccc1 + [H] | 471.7 |
| C-H | C#CCC(=O)OCc1cc[c]cc1 + [H] | 471.9 |
| C-H | C#CCC(=O)OCc1[c]cccc1 + [H] | 471.9 |
| C-C | [C]#C + [CH2]C(=O)OCc1ccccc1 | 497.1 |
| C-H | [C]#CCC(=O)OCc1ccccc1 + [H] | 559.1 |

### C#CCCC(=O)OC

| bond | radicals formed | enthalpy of homolysis (kJ/mol) |
| --- | --- | --- |
| C-C | C#C[CH2] + [CH2]C(=O)OC | 314.3 |
| C-O | C#CCCC([O])=O + [CH3] | 370.6 |
| C-H | C#C[CH]CC(=O)OC + [H] | 374.9 |
| C-C | C#CC[CH2] + CO[C]=O | 395.6 |
| C-H | C#CC[CH]C(=O)OC + [H] | 398.9 |
| C-H | C#CCCC(=O)O[CH2] + [H] | 416.1 |
| C-O | C#CCC[C]=O + C[O] | 420.4 |
| C-C | [C]#C + [CH2]CC(=O)OC | 523.3 |
| C-H | [C]#CCCC(=O)OC + [H] | 558.0 |